**Calculated geometry and vibrations of N#CC[C@H]1CC[C@H](CC(=O)O)C1=O, C9H11NO3 (isolated molecules, Å, at the energy minimum)**

24
N#CC[C@H]1CC[C@H](CC(=O)O)C1=O C9H11NO3
N -0.6086 1.2286 3.8987
C -0.6802 0.2345 3.3132
C -0.7842 -0.9911 2.5191
C -0.7261 -0.6935 1.0241
C -1.6955 0.3508 0.4716
C -1.0261 0.8243 -0.8271
C 0.4610 0.8920 -0.4707
C 1.4644 0.7521 -1.5986
C 1.3877 -0.5936 -2.2657
O 0.7146 -1.5222 -1.8956
O 2.1834 -0.6586 -3.3472
C 0.6427 -0.1803 0.5958
O 1.6982 -0.5426 1.0517
H -1.7151 -1.4925 2.7807
H 0.0447 -1.6453 2.7877
H -0.8575 -1.6339 0.4815
H -1.7745 1.1846 1.1729
H -2.6952 -0.0462 0.3085
H -1.4143 1.7820 -1.1676
H -1.1883 0.0884 -1.6138
H 0.6563 1.8368 0.0475
H 2.4798 0.8553 -1.2121
H 1.3352 1.5245 -2.3565
H 2.0975 -1.5540 -3.6982

Harmonic vibrations (cm^-1): 36, 48, 64, 92, 107, 158, 209, 231, 252, 323, 340, 363, 435, 496, 522, 532, 577, 615, 656, 674, 711, 763, 834, 857, 889, 915, 933, 968, 987, 997, 1063, 1086, 1133, 1156, 1169, 1188, 1199, 1240, 1261, 1300, 1309, 1325, 1331, 1339, 1352, 1371, 1390, 1428, 1459, 1471, 1499, 1512, 1802, 1809, 2297, 3028, 3043, 3052, 3064, 3070, 3071, 3109, 3113, 3119, 3124, 3770
Zero-point energy: 121.0 kcal/mol
Entropy at 298.15 K (vibrations below 60 cm^-1 counted as 60): 465.5 J/(mol K)
Rotational constants (GHz): 1.825, 0.463, 0.446